Calculated conformers (gas phase, atoms numbered as in the SMILES, hydrogens last, ±0.4 kJ/mol)

**Cc1c[nH]nc1[C@H](C(=O)[C@@H]1CCC[C@@H](C=O)O1)C(F)F**

conformer: shape | energy above the lowest (kJ/mol)
1: N5-C6-C7-C8 40°; C6-C7-C8-O9 -118°; C7-C8-C10-C11 153°; C13-C14-C15-O16 126°; C6-C7-C18-F19 -170°; C8 on C10 equatorial; C15 on C14 axial | 0.00
2: N5-C6-C7-C8 -105°; C6-C7-C8-O9 -102°; C7-C8-C10-C11 172°; C13-C14-C15-O16 -26°; C6-C7-C18-F19 -51°; C8 on C10 equatorial; C15 on C14 axial | 2.03
3: N5-C6-C7-C8 -129°; C6-C7-C8-O9 -130°; C7-C8-C10-C11 166°; C13-C14-C15-O16 -28°; C6-C7-C18-F19 -65°; C8 on C10 equatorial; C15 on C14 axial | 3.20

**Cc1c[nH]nc1[C@H](CO)C(N)=O**

1: N5-C6-C7-C8 25°; C6-C7-C8-O9 -62°; C7-C8-O9-H21 58°; C6-C7-C10-N11 98°; C7-C10-N11-H22 -177°; hydrogen bond O9-H···N5 1.97 Å; hydrogen bond N11-H···O9 1.97 Å | 0.00
2: N5-C6-C7-C8 -125°; C6-C7-C8-O9 174°; C7-C8-O9-H21 65°; C6-C7-C10-N11 -53°; C7-C10-N11-H22 6°; hydrogen bond O9-H···O12 2.07 Å | 8.28
3: N5-C6-C7-C8 -107°; C6-C7-C8-O9 -68°; C7-C8-O9-H21 -65°; C6-C7-C10-N11 -54°; C7-C10-N11-H22 9°; hydrogen bond O9-H···O12 2.06 Å | 10.12
4: N5-C6-C7-C8 -161°; C6-C7-C8-O9 -75°; C7-C8-O9-H21 -63°; C6-C7-C10-N11 -49°; C7-C10-N11-H22 10°; hydrogen bond O9-H···O12 1.98 Å; hydrogen bond N11-H···N5 2.13 Å | 12.01
5: N5-C6-C7-C8 111°; C6-C7-C8-O9 -68°; C7-C8-O9-H21 -68°; C6-C7-C10-N11 -47°; C7-C10-N11-H22 173°; hydrogen bond O9-H···O12 2.17 Å; hydrogen bond N11-H···N5 2.25 Å | 18.16

**Cc1c[nH]nc1/C=C\c1c(S(C)(=O)=O)ccc2c1CCNC2**

1: N5-C6-C7-C8 -13°; C7-C8-C9-C10 110°; C9-C10-S11-C12 -72° | 0.00
2: N5-C6-C7-C8 20°; C7-C8-C9-C10 -110°; C9-C10-S11-C12 73° | 1.55
3: N5-C6-C7-C8 -5°; C7-C8-C9-C10 106°; C9-C10-S11-C12 -74° | 1.64
4: N5-C6-C7-C8 -140°; C7-C8-C9-C10 -121°; C9-C10-S11-C12 -78° | 10.72